Calculated conformers of CC(=O)N/C(C)=C\[SiH3] (gas phase, atoms numbered as in the SMILES, hydrogens last, ±0.4 kJ/mol):

| conformer | shape | relative energy (kJ/mol) |
| --- | --- | --- |
| 1 | C1-C2-N4-C5 -178°; C2-N4-C5-C6 -1° | 0.00 |
| 2 | C1-C2-N4-C5 -167°; C2-N4-C5-C6 141° | 1.28 |
| 3 | C1-C2-N4-C5 0°; C2-N4-C5-C6 -22° | 16.16 |
| 4 | C1-C2-N4-C5 0°; C2-N4-C5-C6 -1° | 16.76 |